## Conformers, computed (gas phase, atoms numbered as in the SMILES, hydrogens last, from a machine-learned potential, ±0.1 kcal/mol)

### CC(=O)N[C@@H]1CCC[C@@H]1S

conformer: shape | relative energy (kcal/mol)
1: C1-C2-N4-C5 178°; C2-N4-C5-C6 -88°; C8-C9-S10-H23 -50° | 0.00
2: C1-C2-N4-C5 -170°; C2-N4-C5-C6 -75°; C8-C9-S10-H23 177° | 0.31
3: C1-C2-N4-C5 176°; C2-N4-C5-C6 62°; C8-C9-S10-H23 -52° | 1.39
4: C1-C2-N4-C5 -173°; C2-N4-C5-C6 -153°; C8-C9-S10-H23 -165° | 1.40

### CC(=O)N[C@@H]1CCC[C@H]1S

1: C1-C2-N4-C5 178°; C2-N4-C5-C6 -168°; C8-C9-S10-H23 171° | 0.00
2: C1-C2-N4-C5 178°; C2-N4-C5-C6 -176°; C8-C9-S10-H23 -177° | 0.05
3: C1-C2-N4-C5 -170°; C2-N4-C5-C6 -71°; C8-C9-S10-H23 64° | 0.44
4: C1-C2-N4-C5 174°; C2-N4-C5-C6 59°; C8-C9-S10-H23 55° | 0.45
5: C1-C2-N4-C5 178°; C2-N4-C5-C6 -151°; C8-C9-S10-H23 151° | 1.41

### CC(C)CSc1c(NO)c(S)cc2ccccc12

1: C1-C2-C4-S5 169°; C2-C4-S5-C6 -70°; C4-S5-C6-C7 104°; C6-C7-N8-O9 -109°; C7-N8-O9-H29 -97° | 0.00
2: C1-C2-C4-S5 59°; C2-C4-S5-C6 162°; C4-S5-C6-C7 -82°; C6-C7-N8-O9 103°; C7-N8-O9-H29 96° | 1.68
3: C1-C2-C4-S5 66°; C2-C4-S5-C6 67°; C4-S5-C6-C7 -104°; C6-C7-N8-O9 -56°; C7-N8-O9-H29 93° | 2.06
4: C1-C2-C4-S5 56°; C2-C4-S5-C6 82°; C4-S5-C6-C7 -117°; C6-C7-N8-O9 111°; C7-N8-O9-H29 94° | 2.07
5: C1-C2-C4-S5 171°; C2-C4-S5-C6 -69°; C4-S5-C6-C7 -73°; C6-C7-N8-O9 -69°; C7-N8-O9-H29 87° | 2.54

### CP(C)[C@@H](N)C(=O)NCC1CCC1

1: C1-P2-C4-N5 -87°; P2-C4-N5-H21 -158°; P2-C4-C6-O7 74°; C4-C6-N8-C9 176°; C6-N8-C9-C10 -88° | 0.00
2: C1-P2-C4-N5 -90°; P2-C4-N5-H21 -156°; P2-C4-C6-O7 75°; C4-C6-N8-C9 176°; C6-N8-C9-C10 100° | 0.41
3: C1-P2-C4-N5 -88°; P2-C4-N5-H21 -158°; P2-C4-C6-O7 76°; C4-C6-N8-C9 180°; C6-N8-C9-C10 84° | 0.51
4: C1-P2-C4-N5 54°; P2-C4-N5-H21 -163°; P2-C4-C6-O7 75°; C4-C6-N8-C9 179°; C6-N8-C9-C10 -97° | 3.09
5: C1-P2-C4-N5 -85°; P2-C4-N5-H21 -28°; P2-C4-C6-O7 -89°; C4-C6-N8-C9 -178°; C6-N8-C9-C10 83° | 3.10

### CP(C)c1cccc(O)c1C(F)(F)F

1: C1-P2-C4-C5 -83°; C7-C8-O9-H24 177°; C8-C10-C11-F12 132° | 0.00
2: C1-P2-C4-C5 109°; C7-C8-O9-H24 0°; C8-C10-C11-F12 174° | 2.08
3: C1-P2-C4-C5 104°; C7-C8-O9-H24 -175°; C8-C10-C11-F12 -135° | 3.60
4: C1-P2-C4-C5 110°; C7-C8-O9-H24 2°; C8-C10-C11-F12 -35° | 6.26

### C=C(C)N(CC#N)C(=O)O

1: C1-C2-N4-C5 24°; C2-N4-C5-C6 -88°; C2-N4-C8-O9 -3°; N4-C8-O10-H18 -179° | 0.00
2: C1-C2-N4-C5 -128°; C2-N4-C5-C6 59°; C2-N4-C8-O9 -177°; N4-C8-O10-H18 178° | 1.22
3: C1-C2-N4-C5 178°; C2-N4-C5-C6 85°; C2-N4-C8-O9 8°; N4-C8-O10-H18 180° | 2.65
4: C1-C2-N4-C5 -132°; C2-N4-C5-C6 56°; C2-N4-C8-O9 179°; N4-C8-O10-H18 -1° | 3.76
5: C1-C2-N4-C5 132°; C2-N4-C5-C6 85°; C2-N4-C8-O9 -176°; N4-C8-O10-H18 0° | 3.81

18
C=C(C)N(CC#N)C(=O)O conformer 1, 0.00 kcal/mol
C 1.4019 0.9198 1.0673
C 0.9118 -0.1575 0.4477
C 1.6080 -1.4845 0.4763
N -0.2625 -0.0511 -0.3544
C -0.6005 1.2409 -0.9225
C -1.4169 2.0773 -0.0262
N -2.0513 2.7360 0.6805
C -1.1863 -1.0653 -0.3915
O -1.1030 -2.1255 0.1736
O -2.2420 -0.7314 -1.1699
H 2.3359 0.8386 1.6000
H 0.8992 1.8745 1.0865
H 1.6633 -1.9130 -0.5233
H 2.6158 -1.3405 0.8574
H 1.0833 -2.1956 1.1061
H 0.3272 1.7652 -1.1381
H -1.1472 1.1000 -1.8488
H -2.8367 -1.4877 -1.1206

18
C=C(C)N(CC#N)C(=O)O conformer 2, 1.22 kcal/mol
C 0.8968 -1.4552 -0.9804
C 0.0814 -0.8660 -0.1097
C -0.5864 -1.5841 1.0227
N -0.1942 0.5359 -0.1797
C -0.0113 1.3277 1.0222
C 1.3697 1.2430 1.5180
N 2.4497 1.1492 1.9181
C -0.5917 1.2148 -1.2982
O -0.7765 2.4109 -1.3415
O -0.7909 0.4082 -2.3562
H 1.0627 -2.5199 -0.9237
H 1.3833 -0.9009 -1.7667
H -0.4158 -2.6530 0.9316
H -1.6605 -1.3965 1.0201
H -0.1907 -1.2679 1.9889
H -0.6825 0.9974 1.8146
H -0.2465 2.3592 0.7748
H -1.0967 0.9971 -3.0550

18
C=C(C)N(CC#N)C(=O)O conformer 3, 2.65 kcal/mol
C 1.7912 -0.9804 0.9541
C 0.9969 -0.3939 0.0525
C 1.3270 -0.4659 -1.4120
N -0.1914 0.3352 0.3727
C -0.9508 0.9640 -0.6986
C -1.9049 0.0434 -1.3386
N -2.6371 -0.6902 -1.8498
C -0.7440 0.3218 1.6303
O -0.2644 -0.1582 2.6252
O -1.9500 0.9437 1.6403
H 2.6558 -1.5075 0.5817
H 1.6089 -0.9553 2.0109
H 1.6112 0.5059 -1.8179
H 2.1732 -1.1334 -1.5391
H 0.4997 -0.8549 -2.0056
H -1.5007 1.8099 -0.3031
H -0.2712 1.3367 -1.4567
H -2.2496 0.8791 2.5535

18
C=C(C)N(CC#N)C(=O)O conformer 4, 3.76 kcal/mol
C -0.0540 -0.3122 -1.9231
C 0.1955 0.2416 -0.7322
C 0.6180 1.6690 -0.5620
N 0.0498 -0.5051 0.4695
C -0.6869 0.0920 1.5682
C -2.0427 0.4748 1.1550
N -3.0933 0.8077 0.8076
C 0.6631 -1.7248 0.7352
O 0.5170 -2.3114 1.7746
O 1.4606 -2.2011 -0.2286
H 0.1150 0.2524 -2.8268
H -0.4419 -1.3170 -2.0112
H -0.1647 2.2501 -0.0732
H 1.5198 1.7385 0.0464
H 0.8068 2.1200 -1.5320
H -0.1822 0.9772 1.9576
H -0.7374 -0.6511 2.3596
H 1.4578 -1.6006 -0.9846